Deprotonation enthalpies, calculated (gas phase, 298.15 K, machine-learned potential, ±0.4 kcal/mol)

**CC(N)CS**

ion formed: atom; deprotonation enthalpy (kcal/mol)
CC(N)C[S-]: S; 350.1

**CC(N)C[N+](=O)[O-]**

CC(N)[CH-][N+](=O)[O-]: C; 352.0
CC([NH-])C[N+](=O)[O-]: N; 377.2

**CC(O)CBr**

CC([O-])CBr: O; 363.9

**CC(O)CC(F)(F)F**

CC([O-])CC(F)(F)F: O; 367.1